**Bond lengths and angles (computed, gas phase, atoms numbered as in the SMILES, hydrogens last)**

**CN(C)COCOCC#N**

bond: length (Å)
- C1-N2: 1.452
- N2-C3: 1.455
- N2-C4: 1.412
- C4-O5: 1.451
- O5-C6: 1.380
- C6-O7: 1.416
- O7-C8: 1.405
- C8-C9: 1.475
- C9#N10: 1.156

angle: value (degrees)
- C1-N2-C3: 112.0
- C1-N2-C4: 113.4
- C3-N2-C4: 113.4
- N2-C4-O5: 111.3
- C4-O5-C6: 113.8
- O5-C6-O7: 113.7
- C6-O7-C8: 113.0
- O7-C8-C9: 112.6
- C8-C9-N10: 178.1

**CN(C)COCOCC=O**

bond: length (Å)
- C1-N2: 1.454
- N2-C3: 1.453
- N2-C4: 1.416
- C4-O5: 1.443
- O5-C6: 1.389
- C6-O7: 1.405
- O7-C8: 1.411
- C8-C9: 1.507
- C9=O10: 1.205

angle: value (degrees)
- C1-N2-C3: 111.7
- C1-N2-C4: 113.2
- C3-N2-C4: 113.0
- N2-C4-O5: 111.2
- C4-O5-C6: 112.7
- O5-C6-O7: 113.1
- C6-O7-C8: 112.5
- O7-C8-C9: 107.9
- C8-C9-O10: 122.8

**CN(C)COCOCCO**

bond: length (Å)
- C1-N2: 1.454
- N2-C3: 1.452
- N2-C4: 1.439
- C4-O5: 1.417
- O5-C6: 1.416
- C6-O7: 1.391
- O7-C8: 1.425
- C8-C9: 1.515
- C9-O10: 1.410

angle: value (degrees)
- C1-N2-C3: 111.1
- C1-N2-C4: 111.1
- C3-N2-C4: 110.9
- N2-C4-O5: 110.9
- C4-O5-C6: 112.6
- O5-C6-O7: 113.0
- C6-O7-C8: 115.8
- O7-C8-C9: 114.6
- C8-C9-O10: 114.0

**CN(C)COCOCN**

bond: length (Å)
- C1-N2: 1.451
- N2-C3: 1.453
- N2-C4: 1.442
- C4-O5: 1.412
- O5-C6: 1.411
- C6-O7: 1.394
- O7-C8: 1.431
- C8-N9: 1.431

angle: value (degrees)
- C1-N2-C3: 111.1
- C1-N2-C4: 110.8
- C3-N2-C4: 111.1
- N2-C4-O5: 111.3
- C4-O5-C6: 112.4
- O5-C6-O7: 113.1
- C6-O7-C8: 113.8
- O7-C8-N9: 116.1

**CN(C)COCOC[SiH3]**

bond: length (Å)
- C1-N2: 1.454
- N2-C3: 1.453
- N2-C4: 1.418
- C4-O5: 1.440
- O5-C6: 1.391
- C6-O7: 1.403
- O7-C8: 1.426
- C8-Si9: 1.878

angle: value (degrees)
- C1-N2-C3: 111.6
- C1-N2-C4: 113.1
- C3-N2-C4: 112.9
- N2-C4-O5: 111.2
- C4-O5-C6: 112.5
- O5-C6-O7: 113.2
- C6-O7-C8: 112.5
- O7-C8-Si9: 107.8

**CN(C)COCOCc1ccc(F)cc1**

bond: length (Å)
- C1-N2: 1.454
- N2-C3: 1.453
- N2-C4: 1.418
- C4-O5: 1.438
- O5-C6: 1.393
- C6-O7: 1.404
- O7-C8: 1.426
- C8-C9: 1.503
- C9:C10: 1.395
- C10:C11: 1.388
- C11:C12: 1.385
- C12-F13: 1.343
- C12:C14: 1.381
- C14:C15: 1.392
- C15:C9: 1.392

angle: value (degrees)
- C1-N2-C3: 111.6
- C1-N2-C4: 113.0
- C3-N2-C4: 112.9
- N2-C4-O5: 111.1
- C4-O5-C6: 112.8
- O5-C6-O7: 113.1
- C6-O7-C8: 113.2
- O7-C8-C9: 112.9
- C8-C9-C10: 120.1
- C8-C9-C15: 120.9
- C10-C9-C15: 119.0
- C9-C10-C11: 120.9
- C10-C11-C12: 118.4
- C11-C12-F13: 118.7